# Calculated enthalpies of isomers of C9H12OS (isolated molecules, 298.15 K, ±0.2 kcal/mol)

isomer                     ΔH relative to the lowest isomer listed (kcal/mol)
OC[C@@H]1CC[C@H]1c1cccs1   0.0
OC[C@@H]1CC[C@@H]1c1cccs1  0.6